Relaxed molecules: calculated positions (Å); atoms in no particular order

Positions:
H1 0.195 -1.661 -0.442
H2 -3.147 -1.269 -2.000
H3 -3.207 0.857 -1.394
O4 -1.804 1.881 -0.382
H5 2.785 1.735 1.001
H6 0.201 1.244 0.489
O7 2.298 -1.304 0.725
C8 -0.214 -0.662 -0.331
C9 -1.525 -0.440 -0.928
C10 -2.222 0.869 -0.894
H11 -1.750 -2.427 -1.636
C12 1.857 -0.183 0.883
H13 2.006 1.221 2.483
H14 3.554 0.476 2.003
C15 2.610 0.873 1.645
C16 0.534 0.229 0.335
C17 -2.175 -1.436 -1.556

SMILES: C=C(C=O)/C=C/C(C)=O

Positions:
O1 0.762 -2.012 -1.645
H2 -1.341 2.471 3.605
C3 -1.481 -2.746 -1.932
C4 0.975 0.247 0.127
C5 -0.619 0.659 1.917
C6 0.672 2.486 1.032
H7 2.859 -1.740 -0.395
H8 -1.073 -3.719 -2.200
H9 0.926 3.538 1.022
C10 0.005 -0.207 1.033
C11 -0.482 -1.660 -2.212
H12 -0.383 -1.551 -3.295
C13 -0.287 2.017 1.932
H14 -0.283 -1.251 1.036
C15 1.284 1.611 0.145
H16 -1.375 0.287 2.598
H17 2.440 -0.096 -2.107
H18 -0.439 3.735 3.002
N19 -0.951 2.897 2.782
H20 2.016 2.006 -0.549
H21 -2.406 -2.563 -2.478
F22 -1.785 -2.775 -0.579
Si23 1.822 -0.914 -1.037
H24 -0.854 -0.718 -1.800

SMILES: Nc1ccc([SiH2]OCCF)cc1

Positions:
H1 5.028 -0.611 -0.081
H2 3.681 -1.409 -1.997
C3 -0.819 0.472 -1.482
H4 -0.358 0.415 -2.471
H5 -3.695 -1.687 4.629
C6 3.420 0.555 0.745
H7 -2.462 -0.085 0.640
H8 1.630 1.610 1.324
C9 -2.028 1.349 -1.545
H10 -2.757 1.052 -2.287
H11 -3.143 2.986 -0.862
C12 1.349 0.505 -0.479
S13 -1.298 -1.265 -1.137
H14 3.994 0.907 1.590
C15 -3.217 -1.783 3.686
C16 2.100 0.954 0.605
C17 -2.023 -2.029 1.355
C18 -2.241 2.403 -0.759
C19 1.915 -0.351 -1.418
C20 -2.676 -1.883 2.611
C21 3.245 -0.742 -1.265
H22 -1.517 2.703 -0.017
C23 4.001 -0.297 -0.192
O24 0.067 0.986 -0.530
H25 -1.539 -2.977 1.152
H26 1.347 -0.728 -2.255
C27 -2.001 -1.046 0.442

SMILES: C#C/C=C/S[C@@H](C=C)Oc1ccccc1